Computed bond dissociation enthalpies (isolated molecules, 298.15 K, ±0.02 eV):

C=COC(C=C)SC

| bond | radicals formed | bond dissociation enthalpy (eV) |
| --- | --- | --- |
| C-O | [CH]=C + C=CC([O])SC | 4.169 |
| C-O | C=C[O] + C=C[CH]SC | 2.058 |
| C-C | C=CO[CH]SC + [CH]=C | 4.113 |
| C-S | C=C[CH]OC=C + C[S] | 2.470 |
| C-S | C=COC([S])C=C + [CH3] | 3.214 |
| C-H | [CH]=COC(C=C)SC + [H] | 4.929 |
| C-H | C=[C]OC(C=C)SC + [H] | 4.724 |
| C-H | C=CO[C](C=C)SC + [H] | 3.528 |
| C-H | C=[C]C(OC=C)SC + [H] | 4.795 |
| C-H | [CH]=CC(OC=C)SC + [H] | 4.853 |
| C-H | [CH2]SC(C=C)OC=C + [H] | 4.120 |

C=COC(Cl)C=C

| bond | radicals formed | bond dissociation enthalpy (eV) |
| --- | --- | --- |
| C-O | [CH]=C + C=CC([O])Cl | 4.356 |
| C-O | C=C[O] + C=C[CH]Cl | 2.200 |
| C-Cl | C=C[CH]OC=C + [Cl] | 2.977 |
| C-C | C=CO[CH]Cl + [CH]=C | 4.314 |
| C-H | [CH]=COC(Cl)C=C + [H] | 4.940 |
| C-H | C=[C]OC(Cl)C=C + [H] | 4.802 |
| C-H | C=CO[C](Cl)C=C + [H] | 3.693 |
| C-H | C=[C]C(Cl)OC=C + [H] | 4.779 |
| C-H | [CH]=CC(Cl)OC=C + [H] | 4.848 |

C=COC(F)C=C

| bond | radicals formed | bond dissociation enthalpy (eV) |
| --- | --- | --- |
| C-O | [CH]=C + C=CC([O])F | 4.272 |
| C-O | C=C[O] + C=C[CH]F | 2.459 |
| C-F | C=C[CH]OC=C + [F] | 4.425 |
| C-C | C=CO[CH]F + [CH]=C | 4.443 |
| C-H | [CH]=COC(F)C=C + [H] | 4.929 |
| C-H | C=[C]OC(F)C=C + [H] | 4.793 |
| C-H | C=CO[C](F)C=C + [H] | 3.832 |
| C-H | C=[C]C(F)OC=C + [H] | 4.853 |
| C-H | [CH]=CC(F)OC=C + [H] | 4.843 |

C=COC([SiH3])C=C

| bond | radicals formed | bond dissociation enthalpy (eV) |
| --- | --- | --- |
| C-O | [CH]=C + C=CC([O])[SiH3] | 3.932 |
| C-O | C=C[O] + C=C[CH][SiH3] | 2.001 |
| C-Si | C=C[CH]OC=C + [SiH3] | 2.832 |
| C-C | C=CO[CH][SiH3] + [CH]=C | 4.024 |
| C-H | [CH]=COC([SiH3])C=C + [H] | 4.899 |
| C-H | C=[C]OC([SiH3])C=C + [H] | 4.746 |
| C-H | C=CO[C]([SiH3])C=C + [H] | 3.473 |
| Si-H | C=COC([SiH2])C=C + [H] | 4.008 |
| C-H | C=[C]C([SiH3])OC=C + [H] | 4.697 |
| C-H | [CH]=CC([SiH3])OC=C + [H] | 4.831 |

C=CC=COP(=O)(O)O

| bond | radicals formed | bond dissociation enthalpy (eV) |
| --- | --- | --- |
| C-C | [CH]=C + [CH]=COP(=O)(O)O | 5.163 |
| C-O | [CH]=CC=C + [O]P(=O)(O)O | 4.564 |
| O-P | C=CC=C[O] + O=[P](O)O | 3.452 |
| O-P | C=CC=CO[P](=O)O + [OH] | 5.336 |
| C-H | [CH]=CC=COP(=O)(O)O + [H] | 4.849 |
| C-H | C=[C]C=COP(=O)(O)O + [H] | 4.438 |
| C-H | C=C[C]=COP(=O)(O)O + [H] | 4.586 |
| C-H | C=CC=[C]OP(=O)(O)O + [H] | 4.888 |
| O-H | C=CC=COP([O])(=O)O + [H] | 4.986 |

C=COP(=O)(O)O

| bond | radicals formed | bond dissociation enthalpy (eV) |
| --- | --- | --- |
| C-O | [CH]=C + [O]P(=O)(O)O | 4.527 |
| O-P | C=C[O] + O=[P](O)O | 3.856 |
| O-P | C=CO[P](=O)O + [OH] | 5.341 |
| C-H | [CH]=COP(=O)(O)O + [H] | 4.972 |
| C-H | C=[C]OP(=O)(O)O + [H] | 4.848 |
| O-H | C=COP([O])(=O)O + [H] | 4.985 |

CC=COP(=O)(O)O

| bond | radicals formed | bond dissociation enthalpy (eV) |
| --- | --- | --- |
| C-C | [CH3] + [CH]=COP(=O)(O)O | 4.534 |
| C-O | [CH]=CC + [O]P(=O)(O)O | 4.528 |
| O-P | CC=C[O] + O=[P](O)O | 3.709 |
| O-P | CC=CO[P](=O)O + [OH] | 5.367 |
| C-H | [CH2]C=COP(=O)(O)O + [H] | 3.786 |
| C-H | C[C]=COP(=O)(O)O + [H] | 4.807 |
| C-H | CC=[C]OP(=O)(O)O + [H] | 4.858 |
| O-H | CC=COP([O])(=O)O + [H] | 5.007 |

CCC=COP(=O)(O)O

| bond | radicals formed | bond dissociation enthalpy (eV) |
| --- | --- | --- |
| C-C | [CH3] + [CH2]C=COP(=O)(O)O | 3.271 |
| C-C | [CH2]C + [CH]=COP(=O)(O)O | 4.498 |
| C-O | [CH]=CCC + [O]P(=O)(O)O | 4.560 |
| O-P | CCC=C[O] + O=[P](O)O | 3.748 |
| O-P | CCC=CO[P](=O)O + [OH] | 5.338 |
| C-H | [CH2]CC=COP(=O)(O)O + [H] | 4.415 |
| C-H | C[CH]C=COP(=O)(O)O + [H] | 3.696 |
| C-H | CC[C]=COP(=O)(O)O + [H] | 4.832 |
| C-H | CCC=[C]OP(=O)(O)O + [H] | 4.859 |
| O-H | CCC=COP([O])(=O)O + [H] | 4.989 |